# Calculated geometry and vibrations (gas phase, Å, at the energy minimum)

## C[S@@](=O)[C@H]1NC(=O)[C@H]1C=O, C5H7NO3S

Harmonic vibrations (cm^-1): 60, 112, 140, 152, 189, 217, 222, 269, 323, 363, 420, 443, 478, 601, 665, 697, 705, 770, 871, 953, 969, 980, 997, 1029, 1107, 1129, 1142, 1165, 1254, 1281, 1300, 1340, 1370, 1416, 1457, 1481, 1757, 1875, 3030, 3047, 3085, 3099, 3150, 3170, 3607
Zero-point energy: 77.0 kcal/mol
Entropy at 298.15 K (vibrations below 60 cm^-1 counted as 60): 415.7 J/(mol K)
Rotational constants (GHz): 1.722, 1.066, 0.821

17
C[S@@](=O)[C@H]1NC(=O)[C@H]1C=O
C 1.7711 0.8825 -1.3058
S 1.2516 -0.7397 -0.7361
O 1.6053 -0.8743 0.6995
C -0.5370 -0.4087 -0.7387
N -1.2754 -1.5975 -0.3505
C -1.6345 -1.1267 0.8942
O -2.1818 -1.6281 1.8322
C -1.0642 0.2629 0.5713
C -0.1118 0.8896 1.5698
O 0.3611 1.9854 1.3837
H 1.4034 1.0191 -2.3221
H 2.8580 0.8689 -1.3097
H 1.3996 1.6538 -0.6362
H -0.8307 0.0387 -1.6881
H -1.2295 -2.5390 -0.7074
H -1.8486 0.9860 0.3496
H 0.0634 0.3272 2.4943

## CC(=O)NCC(=N)Br, C4H7BrN2O

Harmonic vibrations (cm^-1): 16, 42, 51, 80, 211, 289, 306, 385, 421, 434, 462, 621, 633, 746, 827, 896, 940, 1004, 1055, 1063, 1141, 1224, 1267, 1307, 1391, 1408, 1448, 1480, 1495, 1544, 1712, 1765, 3059, 3073, 3128, 3144, 3152, 3436, 3664
Zero-point energy: 71.9 kcal/mol
Entropy at 298.15 K (vibrations below 60 cm^-1 counted as 60): 414.6 J/(mol K)
Rotational constants (GHz): 4.459, 0.524, 0.513

15
CC(=O)NCC(=N)Br
C -1.9124 -1.5096 -0.1775
C -1.1042 -0.2485 -0.3434
O -1.6151 0.8440 -0.4825
N 0.2555 -0.4106 -0.3313
C 1.1369 0.7003 -0.5675
C 1.6146 1.3538 0.7116
N 1.2989 1.1064 1.8977
Br 2.8698 2.7454 0.3601
H -2.4802 -1.6749 -1.0904
H -1.3025 -2.3866 0.0281
H -2.6213 -1.3628 0.6331
H 0.6365 -1.3354 -0.2593
H 0.6040 1.4514 -1.1496
H 2.0057 0.3781 -1.1390
H 0.6138 0.3489 1.9100

## C1CO[C@@H]2[C@@H](C1)CC[C@@H]1CCSCCC[C@@H]12, C14H24OS

Harmonic vibrations (cm^-1): 76, 80, 100, 136, 171, 190, 217, 248, 256, 267, 284, 331, 342, 348, 377, 390, 430, 442, 469, 491, 532, 558, 579, 650, 678, 700, 780, 800, 830, 848, 869, 882, 886, 888, 903, 931, 943, 977, 992, 1009, 1024, 1040, 1056, 1069, 1077, 1093, 1105, 1121, 1130, 1140, 1148, 1166, 1182, 1192, 1213, 1228, 1239, 1247, 1263, 1265, 1282, 1299, 1309, 1319, 1322, 1328, 1336, 1343, 1350, 1367, 1375, 1381, 1383, 1389, 1396, 1401, 1407, 1411, 1418, 1432, 1464, 1478, 1481, 1483, 1485, 1489, 1495, 1499, 1506, 1509, 2922, 2974, 2984, 3003, 3006, 3015, 3016, 3017, 3018, 3030, 3035, 3041, 3048, 3061, 3064, 3068, 3069, 3071, 3082, 3085, 3086, 3090, 3100, 3104
Zero-point energy: 228.7 kcal/mol
Entropy at 298.15 K (vibrations below 60 cm^-1 counted as 60): 492.0 J/(mol K)
Rotational constants (GHz): 0.873, 0.315, 0.264

40
C1CO[C@@H]2[C@@H](C1)CC[C@@H]1CCSCCC[C@@H]12
C -3.4963 1.6259 0.5073
C -3.0623 0.5959 1.5347
O -2.0063 -0.2124 1.0468
C -0.8523 0.5534 0.7327
C -1.1412 1.5994 -0.3366
C -2.3024 2.4824 0.1042
C 0.1305 2.3912 -0.6060
C 1.2802 1.4723 -0.9966
C 1.5414 0.3834 0.0497
C 2.7226 -0.4668 -0.4116
C 3.3323 -1.4490 0.5791
S 2.3210 -2.8499 1.1435
C 1.4387 -3.3631 -0.3579
C 0.0102 -2.8417 -0.4945
C -0.1651 -1.3558 -0.8017
C 0.2586 -0.4175 0.3453
H -3.8932 1.1053 -0.3670
H -4.2990 2.2395 0.9204
H -3.8727 -0.0854 1.7861
H -2.7393 1.1022 2.4545
H -0.5354 1.0904 1.6434
H -1.4328 1.0694 -1.2511
H -1.9809 3.0817 0.9633
H -2.5697 3.1822 -0.6902
H -0.0505 3.1332 -1.3867
H 0.3988 2.9457 0.3000
H 2.1932 2.0532 -1.1455
H 1.0538 0.9995 -1.9577
H 1.8328 0.8851 0.9818
H 3.5292 0.2169 -0.6948
H 2.4555 -0.9919 -1.3312
H 4.2494 -1.8522 0.1491
H 3.6064 -0.9324 1.5006
H 1.4148 -4.4513 -0.3031
H 2.0464 -3.1078 -1.2272
H -0.5360 -3.0761 0.4220
H -0.4630 -3.4154 -1.2970
H 0.3679 -1.1108 -1.7243
H -1.2233 -1.1980 -1.0110
H 0.4378 -1.0306 1.2276